Isomers, computed (gas phase, 298.15 K)

**C18H32N2O2S (±1 kcal/mol)**

isomer,ΔH relative to the lowest isomer listed (kcal/mol)
CC(=O)[C@@]12CC[C@@]1(/C(=N/O)C(C)C)[C@@H](N(C)CC(C)(C)C)SC2,71.3
C[C@@H]1CCCC[C@@H]2[C@H]1CCS[C@]1(O[C@@H]3CCCNCC3)N[C@]21O,26.0
O=S(=O)(N[C@@H]1NC[C@@H]2CCCC[C@@]23CC[C@@H]13)C1CCCCCC1,1.7
O=S(=O)(C1CC[C@@H]2CCC[C@H]2CC1)[C@@H]1NCNC[C@@H]2CCC[C@H]21,0.0
O[C@@H]([C@@H]1SC[C@@H]2CCCC[C@@]23NCCCC[C@H]13)[C@@H]1NCCCO1,7.1

**C9H6F4O2 (±0.2 kcal/mol)**

isomer,ΔH relative to the lowest isomer listed (kcal/mol)
Fc1ccc([C@@H]2O[C@H]2OC(F)(F)F)cc1,0.0
Fc1ccc([C@@H]2O[C@@H]2OC(F)(F)F)cc1,0.8

**C13H14ClNO2 (±0.3 kcal/mol)**

isomer,ΔH relative to the lowest isomer listed (kcal/mol)
CC(C)[C@@H]1C(=O)NC(=O)[C@@H]1c1ccc(Cl)cc1,1.9
CC(C)[C@@H]1C(=O)NC(=O)[C@H]1c1ccc(Cl)cc1,0.0

**C9H8O2 (±0.5 kcal/mol)**

isomer,ΔH relative to the lowest isomer listed (kcal/mol)
O=Cc1ccc([C@@H]2CO2)cc1,0.0
C#CC/C(O)=C/c1ccco1,29.3
CC#CC(=O)CC(=O)C#CC,51.5
C1=C(c2ccco2)[C@@H]1[C@@H]1CO1,66.3
C#C[C@@H](O)/C=C/C(=O)C#CC,68.2
C1=CC(c2ccco2)C=CO1,12.7

**C12H20FNO2 (±0.7 kcal/mol)**

isomer,ΔH relative to the lowest isomer listed (kcal/mol)
CC(=O)[C@@H]1C[C@H](C)CN[C@@H]2COCC[C@]21F,0.0
CC(=O)[C@@]1(C(C)(C)C)[C@@H](F)C[C@@H]2NCO[C@@H]21,3.7

**C15H25BO3S (±0.3 kcal/mol)**

isomer,ΔH relative to the lowest isomer listed (kcal/mol)
OB(O/C=C/[C@@]12CCCC[C@@H]1CCOC2)[C@@H]1CCCS1,1.9
OB(O/C=C/[C@@]12CCCC[C@H]1CCOC2)[C@H]1CCCS1,0.5
OB(O/C=C/[C@@]12CCCC[C@H]1CCOC2)[C@@H]1CCCS1,0.3
OB(O/C=C/[C@@]12CCCC[C@@H]1CCOC2)[C@H]1CCCS1,0.0

**C7H8F4O (±0.2 kcal/mol)**

isomer,ΔH relative to the lowest isomer listed (kcal/mol)
C=C(CO/C=C\CF)C(F)(F)F,1.2
C=C(CO/C=C/CF)C(F)(F)F,0.0

**C7H13NO2S2 (±0.2 kcal/mol)**

isomer,ΔH relative to the lowest isomer listed (kcal/mol)
OC[C@@H]1CC[C@@H](S)S[C@H]1/C=N/O,1.0
OC[C@@H]1CC[C@@H](S)S[C@@H]1/C=N\O,0.0
OC[C@@H]1CC[C@@H](S)S[C@@H]1/C=N/O,0.5
OC[C@@H]1CC[C@@H](S)S[C@H]1/C=N\O,2.2